Computed reaction enthalpies from bond strengths (gas phase, 298.15 K, bond dissociation enthalpies in kJ/mol, from a machine-learned potential, ±2 kJ/mol)

C=C(C)CC(=O)ON=CCN + hydrogen chloride (Cl) -> C=C(C)CC(=O)ON=CCCl + ammonia (N)
Broken: C-N in C=C(C)CC(=O)ON=CCN 302.9, Cl-H in hydrogen chloride (Cl) 431.1
Formed: C-Cl in C=C(C)CC(=O)ON=CCCl 287.9, N-H in ammonia (N) 448.6
ΔH = 734.0 - 736.5 = -2.5 kJ/mol